# Enthalpies of isomers, computed (gas phase, 298.15 K, ±0.008 eV)

## C7H14N2

isomer,ΔH relative to the lowest isomer listed (eV)
C1C[C@@H]2CNC[C@H]2CN1,0.040
C1C[C@@H]2CNC[C@@H]2CN1,0.000

## C6H10O2S

isomer,ΔH relative to the lowest isomer listed (eV)
C[S@@](=O)[C@H]1C=C1CCO,0.011
C[S@@](=O)[C@@H]1C=C1CCO,0.000

## C3H3F3N2

isomer,ΔH relative to the lowest isomer listed (eV)
N=C=NCC(F)(F)F,0.000
CC(=[N+]=[N-])C(F)(F)F,0.971